Computed bond strengths of CC(=O)NCOC(=O)c1cccc(C=O)c1 (isolated molecules, 298.15 K, from a machine-learned potential, ±3 kJ/mol)

bond: radicals formed; bond dissociation enthalpy (kJ/mol)
- C-O: [CH2]NC(C)=O + [O]C(=O)c1cccc(C=O)c1; 367
- C-C: methyl radical, [CH3] + O=[C]NCOC(=O)c1cccc(C=O)c1; 375
- C-H: CC(=O)NCOC(=O)c1cccc([C]=O)c1 + hydrogen atom, [H]; 382
- C-H: [CH2]C(=O)NCOC(=O)c1cccc(C=O)c1 + hydrogen atom, [H]; 412
- C-N: acetyl radical, C[C]=O + [NH]COC(=O)c1cccc(C=O)c1; 413
- C-C: CC(=O)NCOC(=O)c1c[c]ccc1 + formyl radical, [CH]=O; 414
- C-H: CC(=O)N[CH]OC(=O)c1cccc(C=O)c1 + hydrogen atom, [H]; 414
- C-N: CC([NH])=O + [CH2]OC(=O)c1cccc(C=O)c1; 415
- C-O: CC(=O)NC[O] + O=[C]c1cccc(C=O)c1; 427
- C-C: CC(=O)NCO[C]=O + O=Cc1c[c]ccc1; 453
- N-H: CC(=O)[N]COC(=O)c1cccc(C=O)c1 + hydrogen atom, [H]; 464
- C-H: CC(=O)NCOC(=O)c1c[c]cc(C=O)c1 + hydrogen atom, [H]; 474
- C-H: CC(=O)NCOC(=O)c1[c]ccc(C=O)c1 + hydrogen atom, [H]; 478
- C-H: CC(=O)NCOC(=O)c1[c]c(C=O)ccc1 + hydrogen atom, [H]; 480
- C-H: CC(=O)NCOC(=O)c1cc[c]c(C=O)c1 + hydrogen atom, [H]; 482